**Bond lengths and angles (computed, gas phase, atoms numbered as in the SMILES, hydrogens last)**

**C[C@@H]1[C@@H](CO)C[C@](C)(F)C[C@H]1Br**

bond	length (Å)
C1-C2	1.524
C2-C3	1.541
C3-C4	1.526
C4-O5	1.421
C3-C6	1.525
C6-C7	1.514
C7-C8	1.510
C7-F9	1.412
C7-C10	1.518
C10-C11	1.517
C11-Br12	1.965
C11-C2	1.525
C1-H13	1.089
C1-H14	1.087
C1-H15	1.092
C2-H16	1.096
C3-H17	1.096
C4-H18	1.091
C4-H19	1.089
O5-H20	0.959
C6-H21	1.092
C6-H22	1.092
C8-H23	1.089
C8-H24	1.089
C8-H25	1.089
C10-H26	1.092
C10-H27	1.090
C11-H28	1.088

angle	value (degrees)
C1-C2-C3	111.4
C1-C2-C11	111.8
C3-C2-C11	108.5
C2-C3-C4	112.4
C2-C3-C6	111.7
C4-C3-C6	109.6
C3-C4-O5	113.1
C3-C6-C7	112.6
C6-C7-C8	112.7
C6-C7-F9	107.1
C6-C7-C10	110.8
C8-C7-F9	106.9
C8-C7-C10	112.1
F9-C7-C10	106.7

**C[C@@H]1[C@H](CO)C[C@@](C)(F)C[C@@H]1Br**

bond	length (Å)
C1-C2	1.524
C2-C3	1.542
C3-C4	1.516
C4-O5	1.420
C3-C6	1.527
C6-C7	1.519
C7-C8	1.511
C7-F9	1.410
C7-C10	1.523
C10-C11	1.517
C11-Br12	1.960
C11-C2	1.526
C1-H13	1.088
C1-H14	1.090
C1-H15	1.088
C2-H16	1.090
C3-H17	1.093
C4-H18	1.095
C4-H19	1.094
O5-H20	0.958
C6-H21	1.092
C6-H22	1.093
C8-H23	1.089
C8-H24	1.089
C8-H25	1.088
C10-H26	1.091
C10-H27	1.090
C11-H28	1.087

angle	value (degrees)
C1-C2-C3	113.2
C1-C2-C11	114.1
C3-C2-C11	106.1
C2-C3-C4	112.6
C2-C3-C6	111.8
C4-C3-C6	109.8
C3-C4-O5	108.4
C3-C6-C7	112.5
C6-C7-C8	112.6
C6-C7-F9	106.7
C6-C7-C10	111.8
C8-C7-F9	106.8
C8-C7-C10	111.9
F9-C7-C10	106.6

**C[S@@](=O)[C@@H]1CC[C@@H]1C(F)F**

bond	length (Å)
C1-S2	1.797
S2=O3	1.486
S2-C4	1.809
C4-C5	1.542
C5-C6	1.544
C6-C7	1.547
C7-C8	1.504
C8-F9	1.361
C8-F10	1.363
C7-C4	1.553
C1-H11	1.087
C1-H12	1.088
C1-H13	1.089
C4-H14	1.090
C5-H15	1.090
C5-H16	1.086
C6-H17	1.087
C6-H18	1.087
C7-H19	1.088
C8-H20	1.087

angle	value (degrees)
C1-S2-O3	106.0
C1-S2-C4	95.1
O3-S2-C4	106.2
S2-C4-C5	116.6
S2-C4-C7	118.7
C5-C4-C7	89.5
C4-C5-C6	88.4
C5-C6-C7	89.6
C6-C7-C8	112.6
C6-C7-C4	88.0
C8-C7-C4	116.0
C7-C8-F9	109.5
C7-C8-F10	108.5
F9-C8-F10	106.9

**C#C[C@@]1([Si](C)(C)CCO)CCNC[C@H]([N+](=O)[O-])C1**

bond	length (Å)
C1#C2	1.209
C2-C3	1.460
C3-Si4	1.922
Si4-C5	1.864
Si4-C6	1.868
Si4-C7	1.882
C7-C8	1.517
C8-O9	1.426
C3-C10	1.545
C10-C11	1.523
C11-N12	1.461
N12-C13	1.455
C13-C14	1.524
C14-N15	1.514
N15=O16	1.218
N15-O17	1.225
C14-C18	1.524
C18-C3	1.549
C1-H19	1.062
C5-H20	1.089
C5-H21	1.091
C5-H22	1.092
C6-H23	1.090
C6-H24	1.091
C6-H25	1.091
C7-H26	1.094
C7-H27	1.095
C8-H28	1.094
C8-H29	1.093
O9-H30	0.960
C10-H31	1.093
C10-H32	1.092
C11-H33	1.090
C11-H34	1.099
N12-H35	1.008
C13-H36	1.088
C13-H37	1.097
C14-H38	1.088
C18-H39	1.090
C18-H40	1.088

angle	value (degrees)
C1-C2-C3	178.1
C2-C3-Si4	105.9
C2-C3-C10	110.7
C2-C3-C18	112.4
Si4-C3-C10	109.5
Si4-C3-C18	107.5
C10-C3-C18	110.7
C3-Si4-C5	108.6
C3-Si4-C6	108.7
C3-Si4-C7	110.0
C5-Si4-C6	110.3
C5-Si4-C7	112.3
C6-Si4-C7	107.0
Si4-C7-C8	118.5

**C/C(=C\C(F)(F)F)[N+](=O)[O-]**

bond	length (Å)
C1-C2	1.485
C2=C3	1.329
C3-C4	1.498
C4-F5	1.338
C4-F6	1.338
C4-F7	1.332
C2-N8	1.485
N8=O9	1.220
N8-O10	1.222
C1-H11	1.084
C1-H12	1.088
C1-H13	1.088
C3-H14	1.078

angle	value (degrees)
C1-C2-C3	129.4
C1-C2-N8	114.7
C3-C2-N8	115.8
C2-C3-C4	122.6
C3-C4-F5	112.2
C3-C4-F6	112.2
C3-C4-F7	110.2
F5-C4-F6	107.0
F5-C4-F7	107.5
F6-C4-F7	107.5
C2-N8-O9	118.8
C2-N8-O10	116.0
O9-N8-O10	125.2

**C(=C/[C@@H]1CCCOC1)/[C@H]1CCCOCC1**

bond	length (Å)
C1=C2	1.336
C2-C3	1.505
C3-C4	1.536
C4-C5	1.525
C5-C6	1.519
C6-O7	1.418
O7-C8	1.415
C1-C9	1.503
C9-C10	1.536
C10-C11	1.529
C11-C12	1.523
C12-O13	1.416
O13-C14	1.415
C14-C15	1.519
C8-C3	1.527
C15-C9	1.536
C1-H16	1.086
C2-H17	1.084
C3-H18	1.093
C4-H19	1.091
C4-H20	1.095
C5-H21	1.091
C5-H22	1.091
C6-H23	1.099
C6-H24	1.088
C8-H25	1.098
C8-H26	1.089
C9-H27	1.095
C10-H28	1.092
C10-H29	1.092
C11-H30	1.093
C11-H31	1.091
C12-H32	1.090
C12-H33	1.095
C14-H34	1.089
C14-H35	1.097
C15-H36	1.094
C15-H37	1.093

angle	value (degrees)
C2-C1-C9	126.2
C1-C2-C3	125.2
C2-C3-C4	112.3
C2-C3-C8	110.4
C4-C3-C8	108.3
C3-C4-C5	110.5
C4-C5-C6	109.9
C5-C6-O7	111.5
C6-O7-C8	111.2
O7-C8-C3	111.8
C1-C9-C10	109.4
C1-C9-C15	108.8
C10-C9-C15	111.3
C9-C10-C11	115.9